Computed bond strengths (gas phase, 298.15 K, some bonds left out, from a machine-learned potential, ±0.7 kcal/mol)

CCC(=O)c1ccccc1C(=O)Nc1ccccc1:

bond	radicals formed	bond dissociation enthalpy (kcal/mol)
C-H	CCC(=O)c1ccccc1C(=O)Nc1[c]cccc1 + [H] (hydrogen atom)	113.4
C-H	CCC(=O)c1ccccc1C(=O)Nc1cc[c]cc1 + [H] (hydrogen atom)	113.4
C-H	CCC(=O)c1cc[c]cc1C(=O)Nc1ccccc1 + [H] (hydrogen atom)	113.1
C-H	CCC(=O)c1c[c]ccc1C(=O)Nc1ccccc1 + [H] (hydrogen atom)	112.9
C-H	CCC(=O)c1ccccc1C(=O)Nc1c[c]ccc1 + [H] (hydrogen atom)	112.6
C-H	CCC(=O)c1ccc[c]c1C(=O)Nc1ccccc1 + [H] (hydrogen atom)	112.1
C-H	CCC(=O)c1[c]cccc1C(=O)Nc1ccccc1 + [H] (hydrogen atom)	111.9
C-N	CCC(=O)c1ccccc1C([NH])=O + [c]1ccccc1 (phenyl radical)	110.9
C-H	[CH2]CC(=O)c1ccccc1C(=O)Nc1ccccc1 + [H] (hydrogen atom)	102.0
C-C	CCC(=O)c1[c]cccc1 + O=[C]Nc1ccccc1	97.4
N-H	CCC(=O)c1ccccc1C(=O)[N]c1ccccc1 + [H] (hydrogen atom)	96.1
C-C	CC[C]=O + O=C(Nc1ccccc1)c1[c]cccc1	93.2
C-H	C[CH]C(=O)c1ccccc1C(=O)Nc1ccccc1 + [H] (hydrogen atom)	90.3
C-N	CCC(=O)c1ccccc1[C]=O + [NH]c1ccccc1	85.6
C-C	[CH3] (methyl radical) + [CH2]C(=O)c1ccccc1C(=O)Nc1ccccc1	84.4
C-C	[CH2]C (ethyl radical) + O=[C]c1ccccc1C(=O)Nc1ccccc1	83.3

CCC(=O)c1cncnc1C(=O)c1nn[nH]n1:

bond	radicals formed	bond dissociation enthalpy (kcal/mol)
N-H	CCC(=O)c1cncnc1C(=O)C1=N[N]N=N1 + [H] (hydrogen atom)	112.6
C-H	CCC(=O)c1cn[c]nc1C(=O)c1nn[nH]n1 + [H] (hydrogen atom)	109.6
C-H	CCC(=O)c1[c]ncnc1C(=O)c1nn[nH]n1 + [H] (hydrogen atom)	105.7
C-H	[CH2]CC(=O)c1cncnc1C(=O)c1nn[nH]n1 + [H] (hydrogen atom)	102.1
C-C	CC[C]=O + O=C(c1[c]cncn1)c1nn[nH]n1	98.3
C-H	C[CH]C(=O)c1cncnc1C(=O)c1nn[nH]n1 + [H] (hydrogen atom)	91.1
C-C	CCC(=O)c1[c]ncnc1 + O=[C]c1nn[nH]n1	88.8
C-C	[CH2]C (ethyl radical) + O=[C]c1cncnc1C(=O)c1nn[nH]n1	86.7
C-C	[CH3] (methyl radical) + [CH2]C(=O)c1cncnc1C(=O)c1nn[nH]n1	84.9

CCC(=O)c1noc(C(=O)c2ncnc3cnncc23)n1:

bond	radicals formed	bond dissociation enthalpy (kcal/mol)
C-H	CCC(=O)c1noc(C(=O)c2n[c]nc3cnncc23)n1 + [H] (hydrogen atom)	110.2
C-H	CCC(=O)c1noc(C(=O)c2ncnc3[c]nncc23)n1 + [H] (hydrogen atom)	109.0
C-H	CCC(=O)c1noc(C(=O)c2ncnc3cnn[c]c23)n1 + [H] (hydrogen atom)	107.9
C-H	[CH2]CC(=O)c1noc(C(=O)c2ncnc3cnncc23)n1 + [H] (hydrogen atom)	102.1
C-C	CC[C]=O + O=C(c1n[c]no1)c1ncnc2cnncc12	101.7
C-C	CCC(=O)c1n[c]on1 + O=[C]c1ncnc2cnncc12	96.6
C-H	C[CH]C(=O)c1noc(C(=O)c2ncnc3cnncc23)n1 + [H] (hydrogen atom)	90.2
C-C	CCC(=O)c1noc([C]=O)n1 + [c]1ncnc2cnncc12	90.1
C-C	[CH2]C (ethyl radical) + O=[C]c1noc(C(=O)c2ncnc3cnncc23)n1	88.7
C-C	[CH3] (methyl radical) + [CH2]C(=O)c1noc(C(=O)c2ncnc3cnncc23)n1	84.1

CCC(Br)(N(CCC(F)(F)F)c1cnno1)S(N)(=O)=O:

bond	radicals formed	bond dissociation enthalpy (kcal/mol)
C-F	CCC(Br)(N(CC[C](F)F)c1cnno1)S(N)(=O)=O + [F] (fluorine atom)	127.9
C-H	CCC(Br)(N(CCC(F)(F)F)c1[c]nno1)S(N)(=O)=O + [H] (hydrogen atom)	121.3
N-H	CCC(Br)(N(CCC(F)(F)F)c1cnno1)S([NH])(=O)=O + [H] (hydrogen atom)	108.1
C-H	CCC(Br)(N(C[CH]C(F)(F)F)c1cnno1)S(N)(=O)=O + [H] (hydrogen atom)	102.8
C-C	[CH2]CN(c1cnno1)C(Br)(CC)S(N)(=O)=O + F[C](F)F	101.3
C-H	[CH2]CC(Br)(N(CCC(F)(F)F)c1cnno1)S(N)(=O)=O + [H] (hydrogen atom)	101.1
C-H	CCC(Br)(N([CH]CC(F)(F)F)c1cnno1)S(N)(=O)=O + [H] (hydrogen atom)	95.6
C-H	C[CH]C(Br)(N(CCC(F)(F)F)c1cnno1)S(N)(=O)=O + [H] (hydrogen atom)	94.8
C-C	[CH3] (methyl radical) + [CH2]C(Br)(N(CCC(F)(F)F)c1cnno1)S(N)(=O)=O	89.1
C-C	[CH2]N(c1cnno1)C(Br)(CC)S(N)(=O)=O + [CH2]C(F)(F)F	87.2
C-C	[CH2]C (ethyl radical) + NS(=O)(=O)[C](Br)N(CCC(F)(F)F)c1cnno1	82.4
C-N	CCC(Br)([N]c1cnno1)S(N)(=O)=O + [CH2]CC(F)(F)F	68.5
C-N	CC[C](Br)S(N)(=O)=O + FC(F)(F)CC[N]c1cnno1	62.5
C-S	CC[C](Br)N(CCC(F)(F)F)c1cnno1 + N[S](=O)=O	60.7
C-Br	CC[C](N(CCC(F)(F)F)c1cnno1)S(N)(=O)=O + [Br] (bromine atom)	56.0

CCC(C)(C)CC(C#Cc1cncnn1)COc1nnoc1O:

bond	radicals formed	bond dissociation enthalpy (kcal/mol)
C-C	[C]#CC(COc1nnoc1O)CC(C)(C)CC + [c]1cncnn1	137.0
C-C	CCC(C)(C)C[CH]COc1nnoc1O + [C]#Cc1cncnn1	128.8
C-H	CCC(C)(C)CC(C#Cc1cn[c]nn1)COc1nnoc1O + [H] (hydrogen atom)	111.6
C-O	CCC(C)(C)CC(C#Cc1cncnn1)C[O] + Oc1[c]nno1	111.4
C-H	CCC(C)(C)CC(C#Cc1[c]ncnn1)COc1nnoc1O + [H] (hydrogen atom)	106.9
C-H	CCC(C)(C)CC(C#Cc1cncnn1)[CH]Oc1nnoc1O + [H] (hydrogen atom)	101.7
C-H	[CH2]C(C)(CC)CC(C#Cc1cncnn1)COc1nnoc1O + [H] (hydrogen atom)	101.5
C-H	[CH2]CC(C)(C)CC(C#Cc1cncnn1)COc1nnoc1O + [H] (hydrogen atom)	100.7
C-H	CCC(C)(C)[CH]C(C#Cc1cncnn1)COc1nnoc1O + [H] (hydrogen atom)	99.3
C-H	C[CH]C(C)(C)CC(C#Cc1cncnn1)COc1nnoc1O + [H] (hydrogen atom)	98.8
C-C	[CH3] (methyl radical) + [CH2]C(C)(C)CC(C#Cc1cncnn1)COc1nnoc1O	89.2
C-C	CC[C](C)CC(C#Cc1cncnn1)COc1nnoc1O + [CH3] (methyl radical)	86.6
C-C	CC[C](C)C + [CH2]C(C#Cc1cncnn1)COc1nnoc1O	85.9
C-C	[CH2]C (ethyl radical) + C[C](C)CC(C#Cc1cncnn1)COc1nnoc1O	83.1
C-H	CCC(C)(C)C[C](C#Cc1cncnn1)COc1nnoc1O + [H] (hydrogen atom)	82.3
C-C	CCC(C)(C)C[CH]C#Cc1cncnn1 + [CH2]Oc1nnoc1O	78.6
O-H	CCC(C)(C)CC(C#Cc1cncnn1)COc1nnoc1[O] + [H] (hydrogen atom)	75.5
C-C	[CH2]C(C)(C)CC + Oc1onnc1OC[CH]C#Cc1cncnn1	75.3

CCC(C)(C)c1ccccc1F:

bond	radicals formed	bond dissociation enthalpy (kcal/mol)
C-F	CCC(C)(C)c1[c]cccc1 + [F] (fluorine atom)	124.4
C-H	CCC(C)(C)c1ccc[c]c1F + [H] (hydrogen atom)	114.9
C-H	CCC(C)(C)c1cc[c]cc1F + [H] (hydrogen atom)	113.3
C-H	CCC(C)(C)c1c[c]ccc1F + [H] (hydrogen atom)	113.3
C-H	CCC(C)(C)c1[c]cccc1F + [H] (hydrogen atom)	111.3
C-H	[CH2]C(C)(CC)c1ccccc1F + [H] (hydrogen atom)	102.3
C-H	[CH2]CC(C)(C)c1ccccc1F + [H] (hydrogen atom)	100.9
C-C	CC[C](C)C + Fc1[c]cccc1	100.4
C-H	C[CH]C(C)(C)c1ccccc1F + [H] (hydrogen atom)	99.0
C-C	[CH3] (methyl radical) + [CH2]C(C)(C)c1ccccc1F	89.8
C-C	CC[C](C)c1ccccc1F + [CH3] (methyl radical)	77.0
C-C	[CH2]C (ethyl radical) + C[C](C)c1ccccc1F	76.4